## Conformers (calculated, gas phase, atoms numbered as in the SMILES, hydrogens last, ±0.1 kcal/mol)

### CC/C=C/C=C\C=C/c1ccc(F)cc1

conformer: shape, energy above the lowest (kcal/mol)
- 1: C1-C2-C3-C4 119°; C3-C4-C5-C6 -180°; C5-C6-C7-C8 -172°; C7-C8-C9-C10 39°, 0.00
- 2: C1-C2-C3-C4 0°; C3-C4-C5-C6 179°; C5-C6-C7-C8 172°; C7-C8-C9-C10 144°, 0.07
- 3: C1-C2-C3-C4 0°; C3-C4-C5-C6 -171°; C5-C6-C7-C8 46°; C7-C8-C9-C10 27°, 1.80
- 4: C1-C2-C3-C4 115°; C3-C4-C5-C6 170°; C5-C6-C7-C8 -48°; C7-C8-C9-C10 144°, 1.90
- 5: C1-C2-C3-C4 119°; C3-C4-C5-C6 -173°; C5-C6-C7-C8 48°; C7-C8-C9-C10 35°, 2.51

### CC/C=C/C=C/C=C/c1cccs1

- 1: C1-C2-C3-C4 -117°; C3-C4-C5-C6 180°; C5-C6-C7-C8 -180°; C7-C8-C9-C10 -179°, 0.00
- 2: C1-C2-C3-C4 117°; C3-C4-C5-C6 -180°; C5-C6-C7-C8 -180°; C7-C8-C9-C10 0°, 1.08
- 3: C1-C2-C3-C4 0°; C3-C4-C5-C6 180°; C5-C6-C7-C8 180°; C7-C8-C9-C10 -1°, 1.21
- 4: C1-C2-C3-C4 120°; C3-C4-C5-C6 -30°; C5-C6-C7-C8 179°; C7-C8-C9-C10 176°, 3.19
- 5: C1-C2-C3-C4 122°; C3-C4-C5-C6 31°; C5-C6-C7-C8 -179°; C7-C8-C9-C10 -177°, 3.23

### CC/C=C/C=C\C=C\c1cccs1

- 1: C1-C2-C3-C4 119°; C3-C4-C5-C6 -180°; C5-C6-C7-C8 180°; C7-C8-C9-C10 180°, 0.00
- 2: C1-C2-C3-C4 117°; C3-C4-C5-C6 -180°; C5-C6-C7-C8 180°; C7-C8-C9-C10 -1°, 1.14
- 3: C1-C2-C3-C4 0°; C3-C4-C5-C6 42°; C5-C6-C7-C8 -175°; C7-C8-C9-C10 178°, 3.22
- 4: C1-C2-C3-C4 119°; C3-C4-C5-C6 -175°; C5-C6-C7-C8 38°; C7-C8-C9-C10 -175°, 3.51
- 5: C1-C2-C3-C4 119°; C3-C4-C5-C6 174°; C5-C6-C7-C8 -38°; C7-C8-C9-C10 175°, 3.51

### CC/C=C/C=C\C=C\c1ccncc1

- 1: C1-C2-C3-C4 120°; C3-C4-C5-C6 -179°; C5-C6-C7-C8 179°; C7-C8-C9-C10 -3°, 0.00
- 2: C1-C2-C3-C4 0°; C3-C4-C5-C6 -179°; C5-C6-C7-C8 -180°; C7-C8-C9-C10 178°, 0.03
- 3: C1-C2-C3-C4 118°; C3-C4-C5-C6 42°; C5-C6-C7-C8 -173°; C7-C8-C9-C10 180°, 2.72
- 4: C1-C2-C3-C4 121°; C3-C4-C5-C6 -40°; C5-C6-C7-C8 172°; C7-C8-C9-C10 170°, 2.95
- 5: C1-C2-C3-C4 118°; C3-C4-C5-C6 -175°; C5-C6-C7-C8 39°; C7-C8-C9-C10 17°, 3.40

### CN(C)/C=C/C=C/C=C/C(=O)O

- 1: C1-N2-C4-C5 8°; C4-C5-C6-C7 -180°; C6-C7-C8-C9 -179°; C8-C9-C10-O11 0°; C9-C10-O12-H25 -180°, 0.00
- 2: C1-N2-C4-C5 -8°; C4-C5-C6-C7 180°; C6-C7-C8-C9 180°; C8-C9-C10-O11 179°; C9-C10-O12-H25 180°, 0.36
- 3: C1-N2-C4-C5 6°; C4-C5-C6-C7 -22°; C6-C7-C8-C9 -179°; C8-C9-C10-O11 1°; C9-C10-O12-H25 -180°, 3.01
- 4: C1-N2-C4-C5 -150°; C4-C5-C6-C7 23°; C6-C7-C8-C9 179°; C8-C9-C10-O11 180°; C9-C10-O12-H25 180°, 3.32

### CN(C)/C=C/C=C\C=C/C(=O)O

- 1: C1-N2-C4-C5 -8°; C4-C5-C6-C7 180°; C6-C7-C8-C9 180°; C8-C9-C10-O11 -2°; C9-C10-O12-H25 180°, 0.00
- 2: C1-N2-C4-C5 -154°; C4-C5-C6-C7 179°; C6-C7-C8-C9 180°; C8-C9-C10-O11 177°; C9-C10-O12-H25 180°, 1.31
- 3: C1-N2-C4-C5 -149°; C4-C5-C6-C7 36°; C6-C7-C8-C9 -169°; C8-C9-C10-O11 2°; C9-C10-O12-H25 180°, 2.89
- 4: C1-N2-C4-C5 12°; C4-C5-C6-C7 37°; C6-C7-C8-C9 -168°; C8-C9-C10-O11 1°; C9-C10-O12-H25 180°, 3.68
- 5: C1-N2-C4-C5 -5°; C4-C5-C6-C7 36°; C6-C7-C8-C9 -169°; C8-C9-C10-O11 -178°; C9-C10-O12-H25 180°, 4.17